## Reaction enthalpies from bond strengths, calculated (isolated molecules, 298.15 K, bond dissociation enthalpies in kJ/mol, from a machine-learned potential, ±2 kJ/mol)

OCCONc1ccsc1 + methane (C) → 1-propanol (CCCO) + ONc1ccsc1: ΔH -9.1 kJ/mol
  broken: C-O in OCCONc1ccsc1 230.5, C-H in methane (C) 438.0
  formed: C-C in 1-propanol (CCCO) 375.3, O-H in ONc1ccsc1 302.3

N#Cc1cccnc1C(F)(F)F + methane (C) → Cc1ncccc1C#N + fluoroform (FC(F)F): ΔH -13.9 kJ/mol
  broken: C-C in N#Cc1cccnc1C(F)(F)F 422.5, C-H in methane (C) 438.0
  formed: C-C in Cc1ncccc1C#N 428.3, C-H in fluoroform (FC(F)F) 446.1

[N-]=[N+]=NCC[SiH3] + bromine (BrBr) → [SiH3]CBr + [N-]=[N+]=NCBr: ΔH -16.6 kJ/mol
  broken: C-C in [N-]=[N+]=NCC[SiH3] 329.1, Br-Br in bromine (BrBr) 192.5
  formed: C-Br in [SiH3]CBr 282.0, C-Br in [N-]=[N+]=NCBr 256.2

Cc1ccc(CSCC(=O)O)cc1 + hydrogen sulfide (S) → O=C(O)CSCS + toluene (Cc1ccccc1): ΔH 33.8 kJ/mol
  broken: C-C in Cc1ccc(CSCC(=O)O)cc1 412.4, S-H in hydrogen sulfide (S) 380.5
  formed: C-S in O=C(O)CSCS 286.7, C-H in toluene (Cc1ccccc1) 472.4

C1=CC(c2ccccc2)C=C1 + hydrogen sulfide (S) → thiophenol (Sc1ccccc1) + cyclopentadiene (C1=CCC=C1): ΔH 19.5 kJ/mol
  broken: C-C in C1=CC(c2ccccc2)C=C1 351.5, S-H in hydrogen sulfide (S) 380.5
  formed: C-S in thiophenol (Sc1ccccc1) 366.4, C-H in cyclopentadiene (C1=CCC=C1) 346.1